# Bonds broken and formed (computed, isolated molecules, 298.15 K, bond dissociation enthalpies in kJ/mol, ±2 kJ/mol)

COCCC(=O)O + O -> COO + CCC(=O)O
Broken: O-C in COCCC(=O)O 358.4, O-H in O 496.4
Formed: O-O in COO 184.3, C-H in CCC(=O)O 426.3
ΔH = 854.8 - 610.6 = 244.2 kJ/mol

CON1CCN(C(F)(F)F)CC1 + F -> FN1CCN(C(F)(F)F)CC1 + CO
Broken: N-O in CON1CCN(C(F)(F)F)CC1 231.4, F-H in F 570.3
Formed: N-F in FN1CCN(C(F)(F)F)CC1 300.7, O-H in CO 438.1
ΔH = 801.7 - 738.8 = 62.9 kJ/mol